**Reaction thermochemistry (calculated, gas phase, 298.15 K, ±0.7 kcal/mol)**

reaction	heat of reaction (kcal/mol)
C=CCCOC(=O)OCC(=C)C + Br → C=CCCOC(=O)OCC(C)(C)Br	-19.1
C=CCCOC(=O)OCC(=C)C + C → C=C + C=C(C)COC(=O)OCCC	5.1
C=CCCOC(=O)OCC(=C)C + BrBr → C=C(C)COC(=O)OCCC(Br)CBr	-29.6
C=CCCOC(=O)OCC(=C)C + [H][H] → C=C(C)COC(=O)OCCCC	-29.8
C=CCCOC(=O)OCC(=C)C + ClCl → C=CCCOC(=O)OC(Cl)C(=C)C + Cl	-29.0
C=CCCOC(=O)OCC(=C)C + C=CC=C → C=CCCOC(=O)OCC1(C)CC=CCC1	-39.6
C=CCCOC(=O)OCC(=C)C + C=CC=C → C=C(C)COC(=O)OCCC1CC=CCC1	-40.0
C=CCCOC(=O)OCC(=C)C + Br → C=C(C)COC(=O)OCCCCBr	-16.6
C=CCCOC(=O)OCCCO → C=CCCOC(=O)OCC=C + O	12.8
C=CCCOC(=O)OCCCO + Br → O=C(OCCCO)OCCCCBr	-14.5
C=CCCOC(=O)OCCCO + Cl → CC(Cl)CCOC(=O)OCCCO	-17.2
C=CCCOC(=O)OCCCO + Br → CC(Br)CCOC(=O)OCCCO	-18.2
C=CCCOC(=O)OCCCO + ClCl → C=CCCOC(=O)OCC(Cl)CO + Cl	-27.8
C=CCCOC(=O)OCCCO + C → C=CCCOC(=O)OC + CCCO	8.4
C=CCCOC(=O)OCCCO + C → C=CCCOC(=O)OCC + CCO	5.2
C=CCCOC(=O)OCCCO + O → CC(O)CCOC(=O)OCCCO	-9.6
C=CCCOC(=O)OCCN + C → C=CC + CCOC(=O)OCCN	1.8
C=CCCOC(=O)OCCN + [H][H] → CCCCOC(=O)OCCN	-29.5
C=CCCOC(=O)OCCN + O → C=CCCOC(=O)O + NCCO	2.6
C=CCCOC(=O)OCCN + ClCl → C=CCCOC(=O)OCC(N)Cl + Cl	-33.9
C=CCCOC(=O)OCCN + ClCl → C=CCCOC(=O)OC(Cl)CN + Cl	-30.4
C=CCCOC(=O)OCCN + BrBr → NCCOC(=O)OCCC(Br)CBr	-30.9
C=CCCOC(=O)OCCN + C=CC=C → NCCOC(=O)OCCC1CC=CCC1	-39.3
C=CCCOC(=O)OCCN + Br → CC(Br)CCOC(=O)OCCN	-18.3
C=CCOC(=O)OCC1CC1 + [H][H] → C=CCOC(=O)OCCCC	-36.0
C=CCOC(=O)OCC1CC1 + O → CC(O)COC(=O)OCC1CC1	-14.7
C=CCOC(=O)OCC1CC1 + Cl → CC(Cl)COC(=O)OCC1CC1	-17.8
C=CCOC(=O)OCC1CC1 + BrBr → O=C(OCC(Br)CBr)OCC1CC1	-29.2
C=CCOC(=O)OCC1CC1 + O → C=CCO + O=C(O)OCC1CC1	3.4
C=CCOC(=O)OCC1CC1 + Br → CC(Br)COC(=O)OCC1CC1	-19.8
C=CCOC(=O)OCC1CC1 + Cl → O=C(OCCCCl)OCC1CC1	-15.8
C=CCOC(=O)OCC1CC1 + C → C=CC + COC(=O)OCC1CC1	3.6
C=CCOC(=O)OCN + Cl → NCOC(=O)OCCCCl	-16.4
C=CCOC(=O)OCN + [H][H] → CCCOC(=O)OCN	-31.8
C=CCOC(=O)OCN + Cl → CC(Cl)COC(=O)OCN	-17.9
C=CCOC(=O)OCN + C → C=C + CCOC(=O)OCN	3.2
C=CCOC(=O)OCN + O → C=CCOC(=O)O + NCO	4.0
C=CCOC(=O)OCN + Br → CC(Br)COC(=O)OCN	-20.2
C=CCOC(=O)OCN + C → C=CC + COC(=O)OCN	3.6
C=CCOC(=O)OCN + BrBr → NCOC(=O)OCC(Br)CBr	-28.8
C=CCOC(=O)OCc1ccc(C)cc1 + Br → Cc1ccc(COC(=O)OCCCBr)cc1	-18.8
C=CCOC(=O)OCc1ccc(C)cc1 + BrBr → Cc1ccc(COC(=O)OCC(Br)CBr)cc1	-29.7
C=CCOC(=O)OCc1ccc(C)cc1 + O → C=CCOC(=O)O + Cc1ccc(CO)cc1	4.1
C=CCOC(=O)OCc1ccc(C)cc1 + [H][H] → CCCOC(=O)OCc1ccc(C)cc1	-31.9
C=CCOC(=O)OCc1ccc(C)cc1 + C=CC=C → Cc1ccc(COC(=O)OCC2CC=CCC2)cc1	-41.3
C=CCOC(=O)OCc1ccc(C)cc1 + O → Cc1ccc(COC(=O)OCC(C)O)cc1	-13.8
C=CCOC(=O)OCc1ccc(C)cc1 + ClCl → C=CCOC(=O)OC(Cl)c1ccc(C)cc1 + Cl	-29.2
C=CCOC(=O)OCc1ccc(C)cc1 + Cl → Cc1ccc(COC(=O)OCCCCl)cc1	-15.9